**Conformers (computed, isolated molecules, atoms numbered as in the SMILES, hydrogens last, from a machine-learned potential, ±0.004 eV)**

COC[C@H]1CC[C@@H](CF)C1=O:

conformer: shape | energy above the lowest (eV)
- 1: C1-O2-C3-C4 -176°; O2-C3-C4-C5 -56°; C6-C7-C8-F9 -65° | 0.000
- 2: C1-O2-C3-C4 -174°; O2-C3-C4-C5 -56°; C6-C7-C8-F9 -65° | 0.005
- 3: C1-O2-C3-C4 -179°; O2-C3-C4-C5 65°; C6-C7-C8-F9 53° | 0.027
- 4: C1-O2-C3-C4 -173°; O2-C3-C4-C5 -52°; C6-C7-C8-F9 52° | 0.038
- 5: C1-O2-C3-C4 180°; O2-C3-C4-C5 66°; C6-C7-C8-F9 -65° | 0.053

COC[C@H]1CC[C@H](Cc2ccccc2)C1=O:

- 1: C1-O2-C3-C4 -172°; O2-C3-C4-C5 -55°; C6-C7-C8-C9 -55°; C7-C8-C9-C10 95° | 0.000
- 2: C1-O2-C3-C4 -173°; O2-C3-C4-C5 -55°; C6-C7-C8-C9 64°; C7-C8-C9-C10 80° | 0.019
- 3: C1-O2-C3-C4 -180°; O2-C3-C4-C5 65°; C6-C7-C8-C9 -53°; C7-C8-C9-C10 97° | 0.024
- 4: C1-O2-C3-C4 179°; O2-C3-C4-C5 63°; C6-C7-C8-C9 64°; C7-C8-C9-C10 -99° | 0.044
- 5: C1-O2-C3-C4 72°; O2-C3-C4-C5 58°; C6-C7-C8-C9 -54°; C7-C8-C9-C10 -84° | 0.069